Fish of single atoms of Ca and F, Ca5F10, computed:

Start (Å):
F 5.72 -0.08 0.01
F 3.78 0.93 -0.11
F 2.19 1.68 0.06
Ca 0.33 2.72 0.01
Ca -1.20 1.73 0.06
F -2.70 0.49 0.04
F -4.18 -0.85 0.07
F -5.55 -1.97 0.00
F -5.61 -0.08 0.12
F -5.61 2.00 0.07
F -4.19 0.89 0.10
Ca -1.21 -1.86 0.05
Ca 0.13 -2.72 -0.04
F 2.16 -1.79 0.03
Ca 3.82 -0.82 0.06

Relaxed: Ca5F10
Energy released: 1458 kcal/mol, ±2%